Conformers of COC(=O)COC(=O)Cc1ccc(OC)cc1 (calculated, gas phase, atoms numbered as in the SMILES, hydrogens last, ±0.004 eV)

| conformer | shape | ΔE (eV) |
| --- | --- | --- |
| 1 | C1-O2-C3-O4 3°; O2-C3-C5-O6 5°; C3-C5-O6-C7 72°; C5-O6-C7-O8 9°; O6-C7-C9-C10 86° | 0.000 |
| 2 | C1-O2-C3-O4 3°; O2-C3-C5-O6 11°; C3-C5-O6-C7 70°; C5-O6-C7-O8 9°; O6-C7-C9-C10 90° | 0.001 |
| 3 | C1-O2-C3-O4 0°; O2-C3-C5-O6 174°; C3-C5-O6-C7 -74°; C5-O6-C7-O8 -2°; O6-C7-C9-C10 80° | 0.017 |
| 4 | C1-O2-C3-O4 -1°; O2-C3-C5-O6 -176°; C3-C5-O6-C7 72°; C5-O6-C7-O8 7°; O6-C7-C9-C10 -173° | 0.027 |
| 5 | C1-O2-C3-O4 1°; O2-C3-C5-O6 174°; C3-C5-O6-C7 -71°; C5-O6-C7-O8 -6°; O6-C7-C9-C10 179° | 0.032 |